Computed geometry (gas phase, Å, at the energy minimum):

C#C[C@@H]1CCC[C@H](P(=O)(OC)OC)C1, C10H17O3P

Rotational constants (GHz): 0.958, 0.370, 0.341

31
C#C[C@@H]1CCC[C@H](P(=O)(OC)OC)C1
H 2.926 -1.177 2.765
H -1.541 0.173 0.048
C -0.897 1.469 -2.324
H 2.059 -0.178 3.964
H 1.469 0.656 -0.144
C -0.843 1.983 -0.880
H -0.603 1.198 1.121
C 2.223 -0.360 2.907
O -0.495 -2.079 0.912
H -0.519 -3.143 2.693
H -3.924 3.912 -0.049
O 2.070 -2.162 0.580
C -2.040 2.755 -0.551
H -1.787 0.844 -2.434
C -0.598 -3.320 1.623
H -0.301 -1.197 -1.791
C -3.045 3.366 -0.284
P 0.899 -1.340 0.892
C 0.588 0.009 -0.249
H -1.575 -3.728 1.388
H 0.280 0.285 -3.684
C -0.662 0.818 0.102
O 0.948 -0.698 2.348
H 1.447 -1.056 -1.921
C 0.348 0.660 -2.663
H -1.010 2.312 -3.006
H 2.614 0.544 2.440
H 0.023 2.646 -0.788
H 0.184 -4.002 1.298
H 1.226 1.311 -2.622
C 0.537 -0.501 -1.693

C#C[C@@H]1CCC[C@@H](P(C)(C)=O)C1, C10H17OP

Rotational constants (GHz): 1.352, 0.536, 0.480

29
C#C[C@@H]1CCC[C@@H](P(C)(C)=O)C1
C 1.921 -1.295 1.514
H -2.292 2.464 -0.604
H 0.543 1.354 -1.648
C -2.736 1.581 -0.151
C -0.255 0.114 -0.087
H 2.766 0.017 -1.501
H 2.423 -2.072 -0.344
C 0.525 1.349 -0.555
O -1.941 0.011 -2.271
H 1.928 1.413 1.077
C 1.906 -1.370 2.718
H 0.522 -1.216 -1.583
H -2.376 -2.201 -0.314
H -2.650 1.645 0.934
H 2.496 2.207 -0.383
C 0.484 -1.165 -0.492
H -2.697 -1.186 1.111
H 3.693 0.051 -0.004
H -0.353 0.140 1.005
C 1.921 -1.187 0.052
H 0.019 2.262 -0.238
C 2.682 0.062 -0.412
C 1.952 1.337 -0.013
H -0.046 -2.049 -0.138
C -2.786 -1.253 0.027
P -1.927 0.103 -0.796
H -3.788 1.544 -0.428
H 1.905 -1.446 3.777
H -3.838 -1.214 -0.252

C#C[C@@H]1CCC[C@H](P(C)(C)=O)C1, C10H17OP

Rotational constants (GHz): 1.386, 0.495, 0.411

29
C#C[C@@H]1CCC[C@H](P(C)(C)=O)C1
C 0.319 1.962 2.692
C 0.327 3.011 3.287
C 1.219 -1.004 -0.288
C -0.186 0.923 0.516
H 0.101 -2.129 -2.894
H 2.079 -0.074 2.941
P -0.748 -0.084 -1.983
H -1.383 -1.612 -3.699
H 0.452 1.652 0.010
H -2.896 0.518 -2.826
H 1.889 -0.335 -0.834
C -0.183 -0.384 -0.281
H 2.748 -1.624 1.097
O 0.123 0.843 -2.735
H -1.189 1.350 0.564
H 1.111 -1.947 1.642
H -1.471 -2.397 -2.106
H -0.339 0.004 2.448
H 2.421 0.807 1.459
C 1.739 -1.211 1.130
H -3.043 -0.192 -1.203
C 1.736 0.091 1.919
H -2.470 1.480 -1.409
C -0.893 -1.718 -2.732
H 0.332 3.932 3.813
C -2.455 0.478 -1.831
H -0.885 -1.090 0.182
C 0.334 0.706 1.943
H 1.212 -1.956 -0.821

C#C[C@@H]1CCC[C@@H](S(C)(=O)=O)C1, C9H14O2S

Rotational constants (GHz): 1.450, 0.558, 0.502

26
C#C[C@@H]1CCC[C@@H](S(C)(=O)=O)C1
O -1.702 -1.716 1.880
H -0.817 0.149 -0.940
H -2.407 -1.869 -1.552
H -1.503 -3.056 -0.546
C 0.684 2.414 -0.749
H 1.776 0.012 -1.439
H 0.320 3.373 -2.772
C -0.559 -0.214 0.059
C -0.330 0.977 0.988
H 3.008 1.419 0.174
C 1.900 -0.341 -0.413
S -2.017 -1.068 0.637
H -3.244 -2.790 -0.276
C 0.490 2.914 -1.830
H 2.335 0.502 1.518
H 1.082 2.559 1.284
C 0.909 1.771 0.548
C -2.306 -2.326 -0.571
H 2.770 -0.998 -0.402
C 0.661 -1.128 0.010
H 0.497 -1.954 -0.683
O -3.119 -0.150 0.571
C 2.137 0.852 0.503
H -1.210 1.618 0.997
H -0.167 0.608 2.002
H 0.811 -1.559 1.003